## Computed vibrations of COP(OC)OCCC#N, C5H10NO3P (isolated molecules, harmonic)

Vibrational wavenumbers, cm⁻¹: 36, 58, 88, 94, 103, 119, 122, 172, 215, 249, 261, 311, 370, 398, 427, 517, 583, 753, 766, 794, 841, 935, 1026, 1066, 1073, 1099, 1120, 1187, 1193, 1214, 1217, 1253, 1285, 1369, 1418, 1469, 1481, 1485, 1505, 1507, 1515, 1518, 1526, 2301, 3030, 3038, 3068, 3072, 3109, 3119, 3124, 3130, 3152, 3155
Zero-point energy: 412.9 kJ/mol
Entropy at 298.15 K (vibrations below 60 cm^-1 counted as 60): 469.0 J/(mol K)
Rotational constants (GHz): 1.907, 0.780, 0.615